Calculated reaction enthalpies from bond strengths (gas phase, 298.15 K, bond dissociation enthalpies in kJ/mol, ±1.9 kJ/mol):

ClCc1ccn[nH]1 + O (water) -> OCCl + c1cn[nH]c1
Broken: C-C in ClCc1ccn[nH]1 450.0, O-H in O (water) 496.4
Formed: C-O in OCCl 395.7, C-H in c1cn[nH]c1 500.7
ΔH = 946.4 - 896.4 = 50.0 kJ/mol